Heats of reaction (computed, isolated molecules, 298.15 K, ±0.6 kcal/mol)

reaction	type	reaction enthalpy (kcal/mol)	Gibbs energy of reaction (kcal/mol)
hydrogen cyanide (C#N) + CCSCC(C)C = CC(C)CSCC#N + methane (C)	reverse of the exchange of groups with methane	-8.0	-7.4
hydrogen cyanide (C#N) + Cc1csc(O)n1 = N#Cc1csc(O)n1 + methane (C)	reverse of the exchange of groups with methane	-4.4	-3.8
Oc1cc(C(O)Cl)on1 + hydrogen chloride (Cl) = OCc1cc(O)no1 + chlorine (ClCl)	reverse of the chlorination of a saturated carbon	31.0	29.9
CN=C(C)C(C)=C=O + water (O) = CC(=O)C(C)=C=O + methylamine (CN)	reverse of the imine formation with methylamine	-1.8	-3.3
CC1CCN(N)CC1 + methanol (CO) = NN1CCC(CO)CC1 + methane (C)	reverse of the exchange of groups with methane	-5.3	-3.5
O=[N+]([O-])c1ccc(N2CC2)s1 + water (O) = c1csc(N2CC2)c1 + nitric acid (O[N+](=O)[O-])	reverse of the nitration of the aromatic ring with nitric acid	28.3	26.9
CCCC(=O)OC(C)(C)Cl + hydrogen chloride (Cl) = CCCC(=O)OC(C)C + chlorine (ClCl)	reverse of the chlorination of a saturated carbon	28.8	27.7
CCCOC(Cl)C=O + hydrogen chloride (Cl) = CCCOCC=O + chlorine (ClCl)	reverse of the chlorination of a saturated carbon	31.9	31.0